Calculated positions (Å), a molecule relaxed and distorted. Atoms in the order of the SMILES, hydrogens last

**COC[C@@H]1CC[C@@H](CCO)C1**

10161 meV higher:
C1: at (-1.899, -0.124, 2.871)
O2: at (-1.270, 0.096, 1.649)
C3: at (-1.362, 1.269, 1.327)
C4: at (-0.547, 1.449, -0.091)
C5: at (-1.388, 0.941, -1.233)
C6: at (-0.670, 0.178, -1.925)
C7: at (0.481, -0.619, -0.821)
C8: at (1.555, -1.120, -1.495)
C9: at (2.716, -1.466, -0.382)
O10: at (2.344, -2.485, 0.413)
C11: at (0.752, 0.794, -0.044)
H12: at (-1.902, -1.213, 3.082)
H13: at (-2.722, 0.259, 2.945)
H14: at (-1.102, 0.411, 3.599)
H15: at (-0.890, 1.988, 1.979)
H16: at (-2.204, 1.743, 1.237)
H17: at (-0.640, 2.755, -0.212)
H18: at (-2.210, 0.478, -0.804)
H19: at (-1.853, 1.605, -1.729)
H20: at (0.232, 0.579, -2.762)
H21: at (-1.039, -0.897, -2.511)
H22: at (-0.105, -1.174, -0.363)
H23: at (1.333, -2.182, -2.214)
H24: at (2.132, -0.584, -2.324)
H25: at (3.158, -0.672, 0.139)
H26: at (3.545, -2.063, -1.058)
H27: at (1.599, -2.264, 1.171)
H28: at (0.890, 0.598, 0.961)
H29: at (1.563, 1.308, -0.619)

Relaxed:
C1: at (-1.932, -0.128, 2.901)
O2: at (-1.349, 0.038, 1.630)
C3: at (-1.267, 1.403, 1.273)
C4: at (-0.627, 1.523, -0.096)
C5: at (-1.489, 0.879, -1.209)
C6: at (-0.520, 0.021, -2.024)
C7: at (0.478, -0.469, -0.977)
C8: at (1.723, -1.126, -1.547)
C9: at (2.715, -1.558, -0.480)
O10: at (2.173, -2.508, 0.427)
C11: at (0.737, 0.802, -0.164)
H12: at (-1.960, -1.193, 3.111)
H13: at (-2.950, 0.271, 2.925)
H14: at (-1.342, 0.376, 3.674)
H15: at (-0.669, 1.942, 2.020)
H16: at (-2.273, 1.845, 1.265)
H17: at (-0.497, 2.590, -0.286)
H18: at (-2.244, 0.238, -0.752)
H19: at (-2.005, 1.625, -1.811)
H20: at (0.008, 0.633, -2.761)
H21: at (-1.012, -0.791, -2.557)
H22: at (-0.053, -1.180, -0.337)
H23: at (1.440, -2.000, -2.139)
H24: at (2.225, -0.423, -2.220)
H25: at (3.087, -0.683, 0.063)
H26: at (3.572, -2.050, -0.938)
H27: at (1.430, -2.099, 0.875)
H28: at (1.138, 0.603, 0.831)
H29: at (1.465, 1.420, -0.697)